Calculated bonds broken and formed (gas phase, 298.15 K, bond dissociation enthalpies in kcal/mol, from a machine-learned potential, ±0.5 kcal/mol)

CC(C)C1CNCOC1 + [H][H] (hydrogen) → CCC1CNCOC1 + C (methane)
Broken: C-C in CC(C)C1CNCOC1 86.9, H-H in [H][H] (hydrogen) 104.1
Formed: C-H in CCC1CNCOC1 98.2, C-H in C (methane) 104.7
ΔH = 191.0 - 202.9 = -11.9 kcal/mol